## Electron affinities of radicals, computed (gas phase, 298.15 K, ±0.5 kcal/mol)

| radical | anion | electron affinity (kcal/mol) |
| --- | --- | --- |
| N[C]1CC(F)OC1=O | N[C-]1CC(F)OC1=O | 33.3 |
| N[C]1CC(C=O)OC1=O | N[C-]1CC(C=O)OC1=O | 35.3 |
| N[C]1CC(Cl)OC1=O | N[C-]1CC(Cl)OC1=O | 36.3 |
| [NH]C1CC(F)OC1=O | [NH-]C1CC(F)OC1=O | 40.1 |
| NC1C[C](F)C(=O)O1 | NC1C[C-](F)C(=O)O1 | 40.9 |
| [NH]C1CC(Cl)OC1=O | [NH-]C1CC(Cl)OC1=O | 42.0 |
| NC1C[C](C=O)OC1=O | NC1C[C-](C=O)OC1=O | 46.1 |
| NC1C[C](CO)C(=O)O1 | NC1C[C-](CO)C(=O)O1 | 47.0 |
| NC1CC(C[O])C(=O)O1 | NC1CC(C[O-])C(=O)O1 | 64.8 |
| NC1C[C](C=O)C(=O)O1 | NC1C[C-](C=O)C(=O)O1 | 67.7 |